## Computed conformers (gas phase, atoms numbered as in the SMILES, hydrogens last, ±0.4 kJ/mol)

### COc1ccc(N)cc1/C(=N/c1ccncc1)S(N)(=O)=O

conformer: shape, ΔE (kJ/mol)
1: C1-O2-C3-C4 33°; C5-C6-N7-H27 156°; C8-C9-C10-N11 50°; C10-N11-C12-C13 98°; C9-C10-S18-N19 -107°, 0.0
2: C1-O2-C3-C4 97°; C5-C6-N7-H27 -158°; C8-C9-C10-N11 -40°; C10-N11-C12-C13 -114°; C9-C10-S18-N19 -14°, 1.2
3: C1-O2-C3-C4 33°; C5-C6-N7-H27 155°; C8-C9-C10-N11 45°; C10-N11-C12-C13 -68°; C9-C10-S18-N19 130°, 2.2
4: C1-O2-C3-C4 9°; C5-C6-N7-H27 -156°; C8-C9-C10-N11 -43°; C10-N11-C12-C13 -115°; C9-C10-S18-N19 -15°, 8.5
5: C1-O2-C3-C4 78°; C5-C6-N7-H27 156°; C8-C9-C10-N11 -129°; C10-N11-C12-C13 -70°; C9-C10-S18-N19 144°, 10.3

### C=C(C)CNC(=O)CNC(C)=O

1: C1-C2-C4-N5 -123°; C2-C4-N5-C6 -99°; C4-N5-C6-O7 -6°; N5-C6-C8-N9 -73°; C6-C8-N9-C10 83°; hydrogen bond N5-H···O12 2.04 Å, 0.0
2: C1-C2-C4-N5 -122°; C2-C4-N5-C6 -100°; C4-N5-C6-O7 -8°; N5-C6-C8-N9 -75°; C6-C8-N9-C10 83°; hydrogen bond N5-H···O12 2.05 Å, 0.1
3: C1-C2-C4-N5 0°; C2-C4-N5-C6 -97°; C4-N5-C6-O7 -6°; N5-C6-C8-N9 -71°; C6-C8-N9-C10 84°; hydrogen bond N5-H···O12 2.04 Å, 0.6
4: C1-C2-C4-N5 0°; C2-C4-N5-C6 103°; C4-N5-C6-O7 1°; N5-C6-C8-N9 -64°; C6-C8-N9-C10 83°; hydrogen bond N5-H···O12 2.01 Å, 3.0
5: C1-C2-C4-N5 -121°; C2-C4-N5-C6 -101°; C4-N5-C6-O7 -4°; N5-C6-C8-N9 179°; C6-C8-N9-C10 -178°, 4.6

### Cc1cccc(C(F)(F)F)c1/C=N/O

1: C5-C6-C7-F8 -5°; C6-C11-C12-N13 -152°; C12-N13-O14-H22 -179°, 0.0
2: C5-C6-C7-F8 -137°; C6-C11-C12-N13 63°; C12-N13-O14-H22 179°, 8.1